Conformers, computed (gas phase, atoms numbered as in the SMILES, hydrogens last, from a machine-learned potential, ±0.4 kJ/mol)

CC[C@@H]1CCN(C(=O)O)C1:

| conformer | shape | relative energy (kJ/mol) |
| --- | --- | --- |
| 1 | C1-C2-C3-C4 180°; C5-N6-C7-O8 180°; N6-C7-O9-H21 -179° | 0.00 |
| 2 | C1-C2-C3-C4 -180°; C5-N6-C7-O8 2°; N6-C7-O9-H21 -179° | 0.07 |
| 3 | C1-C2-C3-C4 -64°; C5-N6-C7-O8 1°; N6-C7-O9-H21 -180° | 0.33 |
| 4 | C1-C2-C3-C4 -64°; C5-N6-C7-O8 180°; N6-C7-O9-H21 -180° | 0.40 |
| 5 | C1-C2-C3-C4 -174°; C5-N6-C7-O8 -178°; N6-C7-O9-H21 180° | 2.51 |

CC[C@@H]1CCN(C(F)(F)F)C1:

| conformer | shape | relative energy (kJ/mol) |
| --- | --- | --- |
| 1 | C1-C2-C3-C4 -179°; C5-N6-C7-F8 66° | 0.00 |
| 2 | C1-C2-C3-C4 -64°; C5-N6-C7-F8 56° | 1.79 |
| 3 | C1-C2-C3-C4 64°; C5-N6-C7-F8 61° | 5.66 |
| 4 | C1-C2-C3-C4 64°; C5-N6-C7-F8 57° | 7.88 |
| 5 | C1-C2-C3-C4 53°; C5-N6-C7-F8 -178° | 11.94 |

CC[C@@H]1CCN(CN)C1:

| conformer | shape | relative energy (kJ/mol) |
| --- | --- | --- |
| 1 | C1-C2-C3-C4 180°; C5-N6-C7-N8 174°; N6-C7-N8-H22 68° | 0.00 |
| 2 | C1-C2-C3-C4 -64°; C5-N6-C7-N8 -174°; N6-C7-N8-H22 51° | 0.18 |
| 3 | C1-C2-C3-C4 -68°; C5-N6-C7-N8 70°; N6-C7-N8-H22 -67° | 0.22 |
| 4 | C1-C2-C3-C4 -67°; C5-N6-C7-N8 174°; N6-C7-N8-H22 -51° | 0.30 |
| 5 | C1-C2-C3-C4 -172°; C5-N6-C7-N8 -174°; N6-C7-N8-H22 -68° | 0.68 |

CC[C@@H]1CCN(Cl)C1:

| conformer | shape | relative energy (kJ/mol) |
| --- | --- | --- |
| 1 | C1-C2-C3-C4 178° | 0.00 |
| 2 | C1-C2-C3-C4 -69° | 0.36 |
| 3 | C1-C2-C3-C4 -171° | 1.16 |
| 4 | C1-C2-C3-C4 178° | 2.88 |
| 5 | C1-C2-C3-C4 64° | 4.02 |

CC[C@@H]1CCN(F)C1:

| conformer | shape | relative energy (kJ/mol) |
| --- | --- | --- |
| 1 | C1-C2-C3-C4 -68° | 0.00 |
| 2 | C1-C2-C3-C4 178° | 0.21 |
| 3 | C1-C2-C3-C4 54° | 4.59 |
| 4 | C1-C2-C3-C4 -68° | 5.77 |
| 5 | C1-C2-C3-C4 63° | 6.12 |

CC[C@@H]1CCN(N)C1:

| conformer | shape | relative energy (kJ/mol) |
| --- | --- | --- |
| 1 | C1-C2-C3-C4 179°; C5-N6-N7-H19 79° | 0.00 |
| 2 | C1-C2-C3-C4 178°; C5-N6-N7-H19 -79° | 0.09 |
| 3 | C1-C2-C3-C4 -68°; C5-N6-N7-H19 79° | 0.39 |
| 4 | C1-C2-C3-C4 65°; C5-N6-N7-H19 -163° | 4.16 |
| 5 | C1-C2-C3-C4 61°; C5-N6-N7-H19 79° | 6.04 |